Geometry and vibrations (calculated, gas phase, Å, at the energy minimum)

O=C(O)/C=C\CF, C4H5FO2:

12
O=C(O)/C=C\CF C4H5FO2
H -0.1090 -0.3242 -2.1907
F -0.7085 -2.5148 -1.4146
H 0.4793 1.7454 -1.0849
H 0.3717 -1.9372 0.1854
C -0.4429 -1.5683 -0.4344
O 0.0356 0.0882 1.7332
C 0.2368 0.8658 -0.5090
O 0.6343 2.2167 1.3558
C 0.2812 0.9801 0.9558
H 0.6376 2.1986 2.3209
H -1.3272 -1.4670 0.1914
C -0.0890 -0.2832 -1.1090

Frequencies (harmonic, cm-1): 44, 132, 162, 336, 340, 369, 567, 592, 666, 736, 827, 889, 978, 1050, 1053, 1070, 1176, 1224, 1262, 1336, 1383, 1461, 1485, 1698, 1788, 3079, 3129, 3182, 3220, 3774
Zero-point energy: 55.8 kcal/mol
Entropy at 298.15 K (vibrations below 60 cm^-1 counted as 60): 348.9 J/(mol K)
Rotational constants (GHz): 8.007, 1.326, 1.146

N#Cc1ccc(CC(N)(C#N)C#N)cc1, C11H8N4:

23
N#Cc1ccc(CC(N)(C#N)C#N)cc1 C11H8N4
H 1.0658 -1.8574 -0.6335
H 2.9752 -1.4563 0.8781
N 4.5243 1.0470 2.7382
C -2.0685 -0.5650 -0.6682
C 3.6267 0.8560 2.0321
H -1.1222 0.8481 -1.9474
C 1.6533 1.6715 0.8330
H -0.5839 -0.8156 -2.2100
H 1.8295 2.6553 1.2423
H -1.6948 0.4880 1.0252
N -4.0499 -0.7876 -2.3844
C 2.5145 0.6222 1.1565
C 0.5813 1.4404 -0.0171
H -3.2813 0.1371 0.8182
C 2.3016 -0.6510 0.6258
C -3.1873 -0.6962 -1.6214
N -2.4357 0.4170 0.3381
C 0.3558 0.1703 -0.5510
N -1.5331 -2.9252 0.3897
C 1.2274 -0.8699 -0.2237
H -0.0858 2.2525 -0.2728
C -1.7894 -1.9083 -0.0975
C -0.8235 -0.0729 -1.4501

Frequencies (harmonic, cm-1): 39, 49, 72, 116, 124, 145, 162, 177, 249, 276, 295, 322, 389, 411, 417, 458, 501, 513, 547, 560, 575, 612, 655, 705, 724, 766, 840, 857, 862, 885, 921, 982, 993, 996, 1042, 1059, 1134, 1183, 1202, 1221, 1239, 1257, 1306, 1323, 1354, 1376, 1446, 1484, 1549, 1612, 1658, 1662, 2282, 2284, 2302, 3072, 3131, 3189, 3193, 3212, 3214, 3501, 3592
Zero-point energy: 106.2 kcal/mol
Entropy at 298.15 K (vibrations below 60 cm^-1 counted as 60): 487.0 J/(mol K)
Rotational constants (GHz): 1.644, 0.304, 0.282

O=C(CCCO)[C@H](O)c1ccc(Cl)cc1, C11H13ClO3:

28
O=C(CCCO)[C@H](O)c1ccc(Cl)cc1 C11H13ClO3
H 1.4481 -2.6042 0.2766
H -1.3064 -0.3230 1.3521
H 1.7908 2.7824 0.7830
C 0.8293 2.7975 0.2678
C 0.6520 -2.4425 -0.4366
H 0.1972 2.4645 2.7800
C 0.4450 1.3733 -0.1100
C -0.3940 -2.9264 -2.5373
H 0.0958 4.4214 1.4874
C 0.6504 0.4028 1.0240
C -1.4310 -2.0534 -2.2435
H 0.9510 3.4036 -0.6308
C -1.4141 -1.3714 -1.0315
H -2.2275 -0.6996 -0.7887
O 0.0689 -1.5719 2.2414
H -0.5903 1.3221 -0.4507
C -0.3740 -1.5520 -0.1256
Cl -0.4016 -3.7822 -4.0421
H -1.1535 3.5688 0.5816
O 1.5743 0.4959 1.8068
H 1.0625 1.0093 -0.9351
H 1.4379 -3.8268 -1.8867
C -0.2319 3.4362 1.1476
H -2.2395 -1.9195 -2.9467
O -0.5895 2.6131 2.2491
C 0.6474 -3.1335 -1.6404
C -0.3211 -0.7672 1.1656
H 0.8240 -1.1175 2.6424

Frequencies (harmonic, cm-1): 23, 33, 44, 53, 112, 126, 137, 176, 245, 277, 294, 311, 335, 353, 391, 406, 416, 473, 478, 516, 534, 570, 639, 674, 724, 749, 788, 842, 848, 853, 892, 904, 949, 968, 986, 1026, 1035, 1053, 1100, 1115, 1119, 1124, 1149, 1192, 1193, 1212, 1228, 1256, 1295, 1306, 1322, 1364, 1372, 1389, 1404, 1428, 1430, 1438, 1461, 1488, 1520, 1530, 1624, 1646, 1758, 3005, 3032, 3042, 3053, 3087, 3091, 3107, 3175, 3195, 3212, 3213, 3692, 3820
Zero-point energy: 140.7 kcal/mol
Entropy at 298.15 K (vibrations below 60 cm^-1 counted as 60): 512.7 J/(mol K)
Rotational constants (GHz): 1.140, 0.238, 0.219

CC(=O)Nc1c(O)nsc1C(=O)N[C@H]1CCCCC[C@H]2CCC[C@H]21, C17H25N3O3S:

49
CC(=O)Nc1c(O)nsc1C(=O)N[C@H]1CCCCC[C@H]2CCC[C@H]21 C17H25N3O3S
C -0.1766 -3.6173 0.5546
N 0.7458 -4.1705 -1.5121
H 2.7370 1.2926 0.3292
S 0.8913 -2.5372 -1.4530
O -1.4350 -5.9382 1.8464
C 2.4872 3.0581 -1.5341
C -1.9053 -4.6072 3.7606
H 0.6639 2.7576 2.0206
C 1.4861 2.0210 -2.0275
C -1.3418 -4.8384 2.3858
H -1.7633 -3.5890 4.1118
H -2.5314 3.0400 -2.5601
H 1.7157 1.0579 -1.5683
H -2.8692 2.4450 -0.2085
H 3.4959 2.6851 -1.7276
C -0.1296 1.3547 0.6399
C -0.6843 2.2915 -0.4446
H -1.4262 -5.3009 4.4478
H -0.9532 1.2059 1.3434
H -2.9669 -4.8423 3.7385
C 0.1848 -4.6274 -0.4163
O -0.4367 -1.0833 1.9781
C 2.3699 2.1702 0.8680
C 1.0244 1.8582 1.5124
H 1.1651 1.1030 2.2886
H -0.7374 1.9244 -3.8375
H -0.7650 -2.8744 2.3246
C -2.3019 2.0072 -2.2895
H -2.2753 0.8197 -0.5030
O 0.0190 -5.9326 -0.2822
H -0.0610 3.4596 -2.1229
H 3.1823 4.0667 0.2129
H 1.4468 3.9722 0.1138
H 2.3734 3.9700 -2.1256
C -0.9140 1.6482 -2.7984
C 0.0174 2.4027 -1.8432
N -0.7428 -3.7620 1.8267
H -0.5475 -6.0905 0.5139
C -2.1409 1.8690 -0.7776
C 2.3620 3.3994 -0.0539
H -0.6965 3.2820 0.0119
H -3.0926 1.3739 -2.6877
N 0.1326 0.0277 0.0889
H -0.7554 0.5663 -2.7190
H 3.0795 2.3322 1.6799
H 1.6500 1.8763 -3.0985
H 0.3298 -0.0612 -0.8919
C 0.1614 -2.3696 0.0853
C -0.0720 -1.0965 0.7996

Frequencies (harmonic, cm-1): 10, 26, 34, 45, 46, 56, 82, 92, 112, 118, 142, 180, 188, 209, 217, 245, 263, 286, 289, 300, 314, 329, 336, 360, 372, 406, 421, 437, 448, 472, 512, 534, 545, 564, 589, 603, 611, 614, 672, 720, 731, 756, 768, 776, 798, 806, 824, 849, 862, 882, 887, 895, 909, 921, 940, 943, 964, 978, 1012, 1016, 1036, 1039, 1046, 1058, 1065, 1073, 1073, 1120, 1121, 1140, 1150, 1154, 1194, 1197, 1212, 1230, 1241, 1250, 1257, 1283, 1286, 1308, 1312, 1315, 1328, 1337, 1344, 1352, 1361, 1362, 1377, 1379, 1387, 1397, 1398, 1407, 1413, 1416, 1432, 1481, 1484, 1485, 1489, 1492, 1494, 1497, 1499, 1508, 1511, 1513, 1518, 1564, 1591, 1633, 1689, 1725, 2993, 3008, 3020, 3022, 3031, 3033, 3035, 3037, 3038, 3043, 3058, 3061, 3062, 3071, 3075, 3083, 3084, 3091, 3098, 3108, 3145, 3156, 3234, 3420, 3636
Zero-point energy: 261.6 kcal/mol
Entropy at 298.15 K (vibrations below 60 cm^-1 counted as 60): 662.9 J/(mol K)
Rotational constants (GHz): 0.391, 0.119, 0.113